Computed isomers of C18H33NO3S (isolated molecules, 298.15 K, machine-learned potential, ±0.04 eV):

isomer	enthalpy above the lowest of these (eV)
CCS(=O)(=O)[C@@]1(OC)C[C@]2(C(C)(C)C)C[C@@H]2[C@@H]1CNC1CCC1	2.985
CC[C@@H](O)[C@@]12[C@H](CS[C@@H](C)[C@H]1C(C)=O)C[C@H](CO)C[C@@H]2N(C)C	1.674
CC(C)(C)[C@@]12CCCC[C@@H](S(=O)(=O)C3CCNCC3)[C@@H]1OCC2	1.380
O=S(=O)(N[C@@H]1CCCCCO1)[C@@H]1CCCC[C@H]2CCCCC[C@@H]21	1.110
CC[C@@H]1CCC[C@@H](NC(=O)[C@@H]2CCC[C@H](S(C)(=O)=O)[C@@H](C)C2)C1	0.000